Computed geometry of CC[P@@](C)N1[C@@H](C(C)(C)SC)O[C@@](N)(C(=O)O)[C@@]1(SC)N(C)C, C14H30N3O3PS2 (isolated molecules, Å, at the energy minimum)

Rotational constants (GHz): 0.255, 0.239, 0.172

53
CC[P@@](C)N1[C@@H](C(C)(C)SC)O[C@@](N)(C(=O)O)[C@@]1(SC)N(C)C
C 2.2649 3.1122 -0.1455
C 0.9201 3.0557 -0.8598
P -0.4386 2.3657 0.1639
C -1.8091 2.6189 -1.0393
N -0.2066 0.6498 0.1711
C -0.4575 -0.1796 -0.9983
C 0.6860 -0.8916 -1.7756
C 1.7232 0.1024 -2.2729
C 0.0092 -1.5582 -2.9762
S 1.5022 -2.1586 -0.7218
C 2.2919 -3.2024 -1.9637
O -1.3495 -1.2056 -0.5768
C -1.7462 -1.0123 0.7544
N -3.0112 -0.3140 0.7619
C -1.8966 -2.4289 1.3565
O -2.7731 -2.6768 2.1430
O -1.0375 -3.3513 0.9446
C -0.6106 -0.1080 1.3665
S -1.1132 0.8593 2.8595
C -2.4363 2.0586 2.5456
N 0.5161 -0.9121 1.8137
C 0.3520 -1.6773 3.0548
C 1.7871 -0.1996 1.8838
H 2.1743 3.6435 0.8014
H 3.0092 3.6241 -0.7545
H 2.6451 2.1167 0.0769
H 0.9965 2.5677 -1.8307
H 0.5700 4.0748 -1.0564
H -2.6494 1.9825 -0.7624
H -2.1240 3.6600 -0.9606
H -1.5345 2.4278 -2.0781
H -0.9522 0.4382 -1.7543
H 2.5031 -0.4197 -2.8261
H 2.1876 0.6389 -1.4502
H 1.2637 0.8197 -2.9563
H -0.6636 -2.3533 -2.6637
H 0.7504 -1.9648 -3.6608
H -0.5679 -0.8121 -3.5267
H 1.5690 -3.7664 -2.5459
H 2.9088 -3.8971 -1.3979
H 2.9386 -2.6259 -2.6222
H -3.6191 -0.8081 0.1171
H -3.4259 -0.4376 1.6808
H -0.3831 -2.9593 0.3326
H -2.0145 3.0589 2.5444
H -2.9289 1.8564 1.6028
H -3.1543 1.9422 3.3556
H -0.6714 -1.9937 3.2155
H 0.6520 -1.0881 3.9266
H 0.9843 -2.5628 2.9956
H 2.0347 0.2361 0.9244
H 1.7798 0.5851 2.6493
H 2.5551 -0.9296 2.1342